# Computed reaction thermochemistry (gas phase, 298.15 K, ±2 kJ/mol)

| reaction | type | reaction enthalpy (kJ/mol) |
| --- | --- | --- |
| FC(F)C[SiH3] + C → CC[SiH3] + FCF | exchange of groups with methane | 41.4 |
| FC(F)C[SiH3] + C → CC(F)F + C[SiH3] | exchange of groups with methane | -2.7 |
| FC(F)C[SiH3] + ClCl → FC(F)C([SiH3])Cl + Cl | chlorination of a saturated carbon | -101.7 |
| FC(F)C[SiH3] + ClCl → FC(F)(Cl)C[SiH3] + Cl | chlorination of a saturated carbon | -125.5 |
| FCC[SiH2]C1CO1 + ClCl → FCC[SiH2]C1OC1Cl + Cl | chlorination of a saturated carbon | -126.8 |
| FCC[SiH2]C1CO1 + ClCl → FC(Cl)C[SiH2]C1CO1 + Cl | chlorination of a saturated carbon | -130.2 |
| FCC[SiH2]C1CO1 + C → CCF + C[SiH2]C1CO1 | exchange of groups with methane | 1.6 |
| FCC[SiH2]C1CO1 + C → CC[SiH2]C1CO1 + CF | exchange of groups with methane | 29.7 |
| FCC[SiH2]C1CO1 + O → OCC(O)[SiH2]CCF | opening of the epoxide with water | -89.4 |
| FC[SiH2]C1CCC1 + [H][H] → CCCC[SiH2]CF | opening of the four-membered ring with hydrogen | -151.5 |
| FC[SiH2]C1CCC1 + ClCl → FC[SiH2]C1CC(Cl)C1 + Cl | chlorination of a saturated carbon | -136.2 |
| FC[SiH2]C1CCC1 + ClCl → FC[SiH2]C1CCC1Cl + Cl | chlorination of a saturated carbon | -136.7 |
| FC[SiH2]C1CCC1 + [H][H] → CCC(C)[SiH2]CF | opening of the four-membered ring with hydrogen | -145.4 |
| N#CC[SiH2]C(=O)O + C → CC#N + C[SiH2]C(=O)O | exchange of groups with methane | -2.0 |
| N#CC[SiH2]C(=O)O + ClCl → N#CC(Cl)[SiH2]C(=O)O + Cl | chlorination of a saturated carbon | -84.0 |
| N#CC[SiH2]C(=O)O + O → NC(=O)C[SiH2]C(=O)O | addition of water to the C≡N bond | -85.7 |
| N#CC[SiH2]C(=O)O + CO → COC(=O)[SiH2]CC#N + O | esterification with methanol | -22.8 |
| N#CC[SiH2]C(=O)O + CN → CNC(=O)[SiH2]CC#N + O | condensation of the acid with methylamine | -33.3 |
| N#CC[SiH2]C(=O)O + C → C#N + CC[SiH2]C(=O)O | exchange of groups with methane | 43.1 |
| N#CC[SiH2]CF + O → NC(=O)C[SiH2]CF | addition of water to the C≡N bond | -77.1 |
| N#CC[SiH2]CF + C → CC#N + C[SiH2]CF | exchange of groups with methane | 3.1 |
| N#CC[SiH2]CF + ClCl → N#CC[SiH2]C(F)Cl + Cl | chlorination of a saturated carbon | -121.8 |
| N#CC[SiH2]CF + ClCl → N#CC(Cl)[SiH2]CF + Cl | chlorination of a saturated carbon | -85.9 |
| N#CC[SiH2]CF + C → C#N + CC[SiH2]CF | exchange of groups with methane | 49.2 |
| N#C[SiH2]CC(=O)O → C[SiH2]C#N + O=C=O | loss of carbon dioxide | -38.7 |
| N#C[SiH2]CC(=O)O + O → NC(=O)[SiH2]CC(=O)O | addition of water to the C≡N bond | -31.9 |
| N#C[SiH2]CC(=O)O + C → CC[SiH2]C#N + O=CO | exchange of groups with methane | 41.3 |
| N#C[SiH2]CC(=O)O + CN → CNC(=O)C[SiH2]C#N + O | condensation of the acid with methylamine | -34.7 |
| N#C[SiH2]CC(=O)O + CO → COC(=O)C[SiH2]C#N + O | esterification with methanol | -22.4 |
| N#C[SiH2]CC(=O)O + ClCl → N#C[SiH2]C(Cl)C(=O)O + Cl | chlorination of a saturated carbon | -87.2 |
| N#C[SiH2]CC(=O)O + C → CC(=O)O + C[SiH2]C#N | exchange of groups with methane | -0.6 |
| N#C[SiH2]CCN + O → NCC[SiH2]C(N)=O | addition of water to the C≡N bond | -25.8 |
| N#C[SiH2]CCN + C → CCN + C[SiH2]C#N | exchange of groups with methane | 8.6 |
| N#C[SiH2]CCN + ClCl → N#C[SiH2]C(Cl)CN + Cl | chlorination of a saturated carbon | -109.2 |
| N#C[SiH2]CCN + ClCl → N#C[SiH2]CC(N)Cl + Cl | chlorination of a saturated carbon | -145.1 |
| N#C[SiH2]CCN + C → CC[SiH2]C#N + CN | exchange of groups with methane | 27.3 |
| N#C[SiH2]CCO + O → NC(=O)[SiH2]CCO | addition of water to the C≡N bond | -31.8 |
| N#C[SiH2]CCO + C → CCO + C[SiH2]C#N | exchange of groups with methane | 4.0 |
| N#C[SiH2]CCO + ClCl → N#C[SiH2]C(Cl)CO + Cl | chlorination of a saturated carbon | -112.1 |
| N#C[SiH2]CCO + C → CC[SiH2]C#N + CO | exchange of groups with methane | 27.6 |
| N#C[SiH2]CCO + ClCl → N#C[SiH2]CC(O)Cl + Cl | chlorination of a saturated carbon | -141.4 |
| N#C[SiH2]CCO → N#C[SiH2]CC=O + [H][H] | loss of hydrogen from the alcohol | 70.8 |
| NC[SiH2]CC=O + CN → CN=CC[SiH2]CN + O | imine formation with methylamine | -22.1 |
| NC[SiH2]CC=O + CO → COC(O)C[SiH2]CN | addition of methanol to the carbonyl group | -45.0 |
| NC[SiH2]CC=O + C#N → N#CC(O)C[SiH2]CN | addition of hydrogen cyanide to the carbonyl group | -54.6 |
| NC[SiH2]CC=O + [H][H] → NC[SiH2]CCO | hydrogenation of the C=O bond | -76.1 |
| NC[SiH2]CC=O + C → C=O + CC[SiH2]CN | exchange of groups with methane | 59.1 |
| NC[SiH2]CC=O + OO → NC[SiH2]CC(=O)O + O | oxidation of the C(=O)-H group with hydrogen peroxide | -373.5 |
| NC[SiH2]CC=O + ClCl → NC(Cl)[SiH2]CC=O + Cl | chlorination of a saturated carbon | -138.3 |
| NC[SiH2]CC=O + O → NC[SiH2]CC(O)O | hydration of the carbonyl group | -28.0 |
| O=CC[SiH2]O + CN → CN=CC[SiH2]O + O | imine formation with methylamine | -23.9 |
| O=CC[SiH2]O + C → C=O + CC[SiH2]O | exchange of groups with methane | 61.3 |
| O=CC[SiH2]O + C#N → N#CC(O)C[SiH2]O | addition of hydrogen cyanide to the carbonyl group | -47.7 |
| O=CC[SiH2]O + [H][H] → OCC[SiH2]O | hydrogenation of the C=O bond | -65.6 |
| O=CC[SiH2]O + ClCl → O=CC(Cl)[SiH2]O + Cl | chlorination of a saturated carbon | -106.8 |
| O=CC[SiH2]O + NO → ON=CC[SiH2]O + O | oxime formation | -57.4 |
| O=CC[SiH2]O + C → CC=O + C[SiH2]O | exchange of groups with methane | 13.4 |
| O=CC[SiH2]O + CO → COC(O)C[SiH2]O | addition of methanol to the carbonyl group | -47.6 |
| O=C[SiH2]CC1CC1 + OO → O=C(O)[SiH2]CC1CC1 + O | oxidation of the C(=O)-H group with hydrogen peroxide | -383.4 |
| O=C[SiH2]CC1CC1 + NO → ON=C[SiH2]CC1CC1 + O | oxime formation | -86.2 |
| O=C[SiH2]CC1CC1 + C#N → N#CC(O)[SiH2]CC1CC1 | addition of hydrogen cyanide to the carbonyl group | -84.8 |
| O=C[SiH2]CC1CC1 + ClCl → O=C[SiH2]C(Cl)C1CC1 + Cl | chlorination of a saturated carbon | -117.4 |
| O=C[SiH2]CC1CC1 + C → CC1CC1 + C[SiH2]C=O | exchange of groups with methane | 2.2 |
| O=C[SiH2]CC1CC1 + ClCl → O=C[SiH2]CC1CC1Cl + Cl | chlorination of a saturated carbon | -120.2 |
| O=C[SiH2]CC1CC1 + [H][H] → OC[SiH2]CC1CC1 | hydrogenation of the C=O bond | -93.8 |
| O=C[SiH2]CC1CC1 + [H][H] → CCCC[SiH2]C=O | opening of the three-membered ring with hydrogen | -151.0 |
| OB(O)C[SiH3] + ClCl → OB(O)C([SiH3])Cl + Cl | chlorination of a saturated carbon | -111.3 |